Conformers, computed (isolated molecules, atoms numbered as in the SMILES, hydrogens last, machine-learned potential, ±0.4 kJ/mol)

N#Cc1c(CO)[nH]c2c1[C@H]([N+](=O)[O-])N2:

conformer: shape, ΔE (kJ/mol)
1: C3-C4-C5-O6 -146°; C4-C5-O6-H17 72°; C9-C10-N11-O12 -93°, 0.00
2: C3-C4-C5-O6 -158°; C4-C5-O6-H17 -175°; C9-C10-N11-O12 85°, 1.05
3: C3-C4-C5-O6 123°; C4-C5-O6-H17 -70°; C9-C10-N11-O12 85°, 2.95
4: C3-C4-C5-O6 84°; C4-C5-O6-H17 57°; C9-C10-N11-O12 -95°, 15.63

CN(C)CCCCF:

1: C1-N2-C4-C5 -66°; N2-C4-C5-C6 -50°; C4-C5-C6-C7 -54°; C5-C6-C7-F8 -56°, 0.00
2: C1-N2-C4-C5 170°; N2-C4-C5-C6 -58°; C4-C5-C6-C7 -178°; C5-C6-C7-F8 62°, 1.18
3: C1-N2-C4-C5 -172°; N2-C4-C5-C6 61°; C4-C5-C6-C7 -80°; C5-C6-C7-F8 -60°, 2.43
4: C1-N2-C4-C5 -171°; N2-C4-C5-C6 173°; C4-C5-C6-C7 179°; C5-C6-C7-F8 -63°, 3.77
5: C1-N2-C4-C5 -172°; N2-C4-C5-C6 56°; C4-C5-C6-C7 -179°; C5-C6-C7-F8 -180°, 3.93

CN[C@H]1CC[C@H]([C@@H](O)c2ccnnn2)C1:

1: C1-N2-C3-C4 174°; C5-C6-C7-O8 -65°; C6-C7-O8-H27 114°; C6-C7-C9-C10 66°; hydrogen bond O8-H···N14 1.99 Å, 0.00
2: C1-N2-C3-C4 173°; C5-C6-C7-O8 63°; C6-C7-O8-H27 -167°; C6-C7-C9-C10 -79°, 3.62
3: C1-N2-C3-C4 173°; C5-C6-C7-O8 -54°; C6-C7-O8-H27 -159°; C6-C7-C9-C10 -101°, 3.89
4: C1-N2-C3-C4 77°; C5-C6-C7-O8 63°; C6-C7-O8-H27 -167°; C6-C7-C9-C10 -81°, 3.93
5: C1-N2-C3-C4 72°; C5-C6-C7-O8 -59°; C6-C7-O8-H27 -56°; C6-C7-C9-C10 -111°, 4.82

CN[C@H]1CC[C@@H]([C@H](O)c2ccnnn2)C1:

1: C1-N2-C3-C4 173°; C5-C6-C7-O8 61°; C6-C7-O8-H27 -116°; C6-C7-C9-C10 -65°; hydrogen bond O8-H···N14 1.98 Å, 0.00
2: C1-N2-C3-C4 173°; C5-C6-C7-O8 53°; C6-C7-O8-H27 59°; C6-C7-C9-C10 115°, 1.41
3: C1-N2-C3-C4 69°; C5-C6-C7-O8 55°; C6-C7-O8-H27 60°; C6-C7-C9-C10 116°, 1.93
4: C1-N2-C3-C4 64°; C5-C6-C7-O8 -56°; C6-C7-O8-H27 -89°; C6-C7-C9-C10 -88°; hydrogen bond O8-H···N14 2.12 Å, 4.00
5: C1-N2-C3-C4 179°; C5-C6-C7-O8 -56°; C6-C7-O8-H27 -87°; C6-C7-C9-C10 -91°; hydrogen bond O8-H···N14 2.15 Å, 4.00